# Enthalpies of isomers, computed (isolated molecules, 298.15 K)

## C13H22N2O5 (±4 kJ/mol)

isomer	ΔH relative to the lowest isomer listed (kJ/mol)
CN[C@H]1CCCC[C@H]2[C@@H](C1)[C@H]([N+](=O)[O-])O[C@@H]2C(=O)OC	0
CCO[C@H]1Cc2oc(OCC(C)(C)OC)nc2[C@@H]1NO	37

## C8H13BO3S (±1 kJ/mol)

isomer	ΔH relative to the lowest isomer listed (kJ/mol)
C=C[C@H]1C[C@H]2CCS[C@]2(B(O)O)O1	64
C=C[C@H]1C[C@H]2CCS[C@@]2(B(O)O)O1	11
C=C[C@H]1C[C@@H]2CCS[C@]2(B(O)O)O1	0